Reaction thermochemistry (computed, isolated molecules, 298.15 K, ±3 kJ/mol):

reaction: type | heat of reaction (kJ/mol)
- CC(N)c1nn[nH]n1 + C → CC + NCc1nn[nH]n1: exchange of groups with methane | 24.3
- CC(=O)c1cnc(C(=O)O)nc1 + O → CC(O)(O)c1cnc(C(=O)O)nc1: hydration of the carbonyl group | -21.2
- CC(C)(C)COC(=O)C(O)C(C)(C)C + O → CC(C)(C)C(O)C(=O)O + CC(C)(C)CO: hydrolysis of the C(=O)-O bond | 25.2
- CC1CC(F)OC1=O + ClCl → CC1CC(F)(Cl)OC1=O + Cl: chlorination of a saturated carbon | -119.8
- COC(=O)CC(C)CCN + C → CCCC(=O)OC + CCCN: exchange of groups with methane | 15.4
- C=CC(C#CC)OC=N + C → C=CC + CC#CCOC=N: exchange of groups with methane | 14.9